Molecules relaxed and distorted: calculated positions (bohr); atoms in the order of the SMILES, hydrogens last

# OCC[C@@H](Cl)Cc1ccccc1

0.0176 hartree higher:
Positions:
O1 5.742 -0.858 -2.060
C2 4.672 1.354 -3.190
C3 2.031 1.842 -2.123
C4 2.085 2.292 0.678
Cl5 3.908 5.084 1.463
C6 -0.512 2.547 1.801
C7 -2.030 0.140 1.518
C8 -1.423 -2.057 2.876
C9 -2.669 -4.227 2.608
C10 -4.756 -4.333 1.021
C11 -5.424 -2.221 -0.351
C12 -4.038 -0.064 -0.094
H13 7.421 -0.985 -2.508
H14 5.964 3.092 -2.884
H15 4.590 1.110 -5.277
H16 0.960 0.183 -2.525
H17 1.266 3.480 -2.995
H18 3.184 0.721 1.574
H19 -0.281 2.971 3.834
H20 -1.453 4.156 0.924
H21 0.147 -1.927 4.206
H22 -2.173 -5.949 3.671
H23 -5.787 -6.043 0.793
H24 -7.044 -2.284 -1.759
H25 -4.551 1.694 -1.202

Relaxed:
Positions:
O1 5.721 -0.805 -2.036
C2 4.727 1.394 -3.224
C3 2.129 1.860 -2.130
C4 2.141 2.284 0.704
Cl5 3.886 5.118 1.437
C6 -0.497 2.540 1.834
C7 -2.013 0.147 1.542
C8 -1.366 -2.011 2.913
C9 -2.720 -4.241 2.625
C10 -4.754 -4.342 0.963
C11 -5.420 -2.203 -0.408
C12 -4.052 0.025 -0.119
H13 7.450 -0.996 -2.536
H14 5.945 3.022 -2.877
H15 4.573 1.111 -5.263
H16 0.948 0.211 -2.510
H17 1.269 3.487 -3.065
H18 3.176 0.768 1.626
H19 -0.306 3.015 3.830
H20 -1.465 4.113 0.919
H21 0.209 -1.941 4.218
H22 -2.193 -5.896 3.701
H23 -5.813 -6.075 0.740
H24 -7.001 -2.264 -1.700
H25 -4.576 1.687 -1.189

# C/C=C\C=C\C=O

Relaxed:
Positions:
C1 2.060 -0.143 -4.177
C2 2.255 1.812 -2.152
C3 1.088 1.807 0.103
C4 -0.613 -0.129 1.017
C5 -1.731 -0.064 3.301
C6 -3.429 -2.095 4.087
O7 -4.501 -2.169 6.110
H8 3.925 -0.900 -4.618
H9 0.837 -1.710 -3.668
H10 1.332 0.699 -5.913
H11 3.476 3.401 -2.570
H12 1.430 3.375 1.377
H13 -1.015 -1.728 -0.198
H14 -1.423 1.469 4.620
H15 -3.687 -3.624 2.686

0.1232 hartree higher:
Positions:
C1 2.223 -0.081 -4.021
C2 2.025 1.793 -2.027
C3 1.233 1.619 0.305
C4 -0.497 0.063 0.966
C5 -1.761 0.075 3.147
C6 -3.232 -2.155 3.971
O7 -4.415 -2.722 5.711
H8 3.822 -1.003 -4.630
H9 0.770 -1.610 -3.783
H10 1.431 0.654 -5.648
H11 3.568 3.361 -2.472
H12 1.390 3.482 1.348
H13 -1.026 -2.109 -0.103
H14 -1.512 1.064 4.739
H15 -3.691 -3.507 2.440